Conformers (computed, isolated molecules, atoms numbered as in the SMILES, hydrogens last, from a machine-learned potential, ±0.004 eV)

Sc1ccccc1Cc1ccccc1:

{"conformer": "1", "shape": "H15-S1-C2-C3 140°; C6-C7-C8-C9 -107°; C7-C8-C9-C10 -147°", "energy_above_the_lowest_ev": 0.000}
{"conformer": "2", "shape": "H15-S1-C2-C3 -18°; C6-C7-C8-C9 -108°; C7-C8-C9-C10 40°", "energy_above_the_lowest_ev": 0.033}
{"conformer": "3", "shape": "H15-S1-C2-C3 -1°; C6-C7-C8-C9 -1°; C7-C8-C9-C10 -87°", "energy_above_the_lowest_ev": 0.035}
{"conformer": "4", "shape": "H15-S1-C2-C3 -1°; C6-C7-C8-C9 -75°; C7-C8-C9-C10 -71°", "energy_above_the_lowest_ev": 0.069}

c1ccc(-c2ccccc2C2CC2)cc1:

{"conformer": "1", "shape": "C3-C4-C5-C6 -126°; C9-C10-C11-C12 -13°", "energy_above_the_lowest_ev": 0.000}
{"conformer": "2", "shape": "C3-C4-C5-C6 -53°; C9-C10-C11-C12 120°", "energy_above_the_lowest_ev": 0.010}
{"conformer": "3", "shape": "C3-C4-C5-C6 93°; C9-C10-C11-C12 161°", "energy_above_the_lowest_ev": 0.145}

c1ccc(C2CC2)c(C2CC2)c1:

{"conformer": "1", "shape": "C3-C4-C5-C6 -91°; C4-C8-C9-C10 -78°", "energy_above_the_lowest_ev": 0.000}
{"conformer": "2", "shape": "C3-C4-C5-C6 -36°; C4-C8-C9-C10 -170°", "energy_above_the_lowest_ev": 0.003}
{"conformer": "3", "shape": "C3-C4-C5-C6 -63°; C4-C8-C9-C10 -72°", "energy_above_the_lowest_ev": 0.005}